Bond dissociation enthalpies (computed, isolated molecules, 298.15 K, ±2 kJ/mol):

**CC(=O)c1c[nH]c2cc(Cl)ccc12**

bond: radicals formed, bond dissociation enthalpy (kJ/mol)
- C-C: methyl radical ([CH3]) + O=[C]c1c[nH]c2cc(Cl)ccc12, 354
- N-H: CC(=O)C1=C[N]c2cc(Cl)ccc21 + hydrogen atom ([H]), 391
- C-H: [CH2]C(=O)c1c[nH]c2cc(Cl)ccc12 + hydrogen atom ([H]), 405
- C-Cl: CC(=O)c1c[nH]c2c[c]ccc12 + chlorine atom ([Cl]), 406
- C-C: acetyl radical (C[C]=O) + Clc1ccc2[c]c[nH]c2c1, 451
- C-H: CC(=O)c1c[nH]c2cc(Cl)c[c]c12 + hydrogen atom ([H]), 476
- C-H: CC(=O)c1c[nH]c2cc(Cl)[c]cc12 + hydrogen atom ([H]), 480
- C-H: CC(=O)c1c[nH]c2[c]c(Cl)ccc12 + hydrogen atom ([H]), 483
- C-H: CC(=O)c1[c][nH]c2cc(Cl)ccc12 + hydrogen atom ([H]), 498

**CC(=O)c1c[nH]c2cc(F)ccc12**

- C-C: methyl radical ([CH3]) + O=[C]c1c[nH]c2cc(F)ccc12, 354
- N-H: CC(=O)C1=C[N]c2cc(F)ccc21 + hydrogen atom ([H]), 390
- C-H: [CH2]C(=O)c1c[nH]c2cc(F)ccc12 + hydrogen atom ([H]), 404
- C-C: acetyl radical (C[C]=O) + Fc1ccc2[c]c[nH]c2c1, 451
- C-H: CC(=O)c1c[nH]c2cc(F)c[c]c12 + hydrogen atom ([H]), 477
- C-H: CC(=O)c1c[nH]c2cc(F)[c]cc12 + hydrogen atom ([H]), 482
- C-H: CC(=O)c1c[nH]c2[c]c(F)ccc12 + hydrogen atom ([H]), 487
- C-H: CC(=O)c1[c][nH]c2cc(F)ccc12 + hydrogen atom ([H]), 498
- C-F: CC(=O)c1c[nH]c2c[c]ccc12 + fluorine atom ([F]), 529